# Proton affinities, computed (isolated molecules, 298.15 K, machine-learned potential, ±0.02 eV)

## C#CC(O)C(=O)OCCO

ion formed: atom | proton affinity (eV)
C#CC(O)C(=[OH+])OCCO: O | 8.753
C#CC([OH2+])C(=O)OCCO: O | 8.377
C#CC(O)C(=O)[OH+]CCO: O | 8.059

## CCC(=O)C1CCCS1

CCC(=O)C1CCC[SH+]1: S | 8.972
CCC(=[OH+])C1CCCS1: O | 8.965

## C=C(O)CCC

C=C([OH2+])CCC: O | 7.792

## CC(=O)Oc1cccc(C=CC[N+](=O)[O-])c1

CC(=[OH+])Oc1cccc(C=CC[N+](=O)[O-])c1: O | 8.854

## OB(O)c1nnco1

OB(O)c1[nH+]nco1: N | 9.058
OB(O)c1n[nH+]co1: N | 8.874
OB([OH2+])c1nnco1: O | 7.305

## CC(=O)NC1CCN(C2CC2)C(=O)C1

CC(=O)NC1CCN(C2CC2)C(=[OH+])C1: O | 9.851
CC(=[OH+])NC1CCN(C2CC2)C(=O)C1: O | 9.241

## CC#CCC(O)S(C)(=O)=O

CC#CCC(O)S(C)(=O)=[OH+]: O | 8.725
CC#CCC([OH2+])S(C)(=O)=O: O | 8.053

## C=CCC=NCC=O

C=CCC=[NH+]CC=O: N | 9.725

## COc1ccc(COP(C)(=O)OC)cc1

COc1ccc(COP(C)(=[OH+])OC)cc1: O | 9.592
COc1ccc(COP(C)(=O)[OH+]C)cc1: O | 8.506
COc1ccc(C[OH+]P(C)(=O)OC)cc1: O | 8.426
COP(C)(=O)OCc1ccc([OH+]C)cc1: O | 8.189

## CSc1nc(C(=O)O)c[nH]1

CSc1[nH]cc(C(=O)O)[nH+]1: N | 9.720
CSc1nc(C(O)=[OH+])c[nH]1: O | 9.115
CSc1nc(C(=O)[OH2+])c[nH]1: O | 8.217
C[SH+]c1nc(C(=O)O)c[nH]1: S | 8.142

## OCCC#CCCl

[OH2+]CCC#CCCl: O | 8.294

## C#CCC(O)(C#N)CO

C#CCC(O)(C#[NH+])CO: N | 8.259
C#CCC(O)(C#N)C[OH2+]: O | 8.037
C#CCC([OH2+])(C#N)CO: O | 7.907